Geometry of NC(=O)CO/C=C\Cc1ccccc1, C11H13NO2, computed (isolated molecules, Å, at the energy minimum)

Rotational constants (GHz): 0.949, 0.555, 0.421

27
NC(=O)CO/C=C\Cc1ccccc1 C11H13NO2
H 1.021 0.088 0.278
C 0.078 -0.692 -2.193
H 1.845 1.995 -2.135
C 2.669 0.483 -0.893
H -2.969 -1.034 -0.818
C -1.075 -1.216 -1.778
H 0.793 -1.235 -2.800
H -1.299 -2.226 -2.087
H -1.250 -2.244 0.982
C -1.130 -1.222 1.318
H 2.185 0.472 -2.963
H 2.568 -0.185 1.017
C -0.597 -0.966 2.576
N 2.024 0.054 0.209
C -0.422 0.347 3.008
H -0.316 -1.789 3.218
O 3.879 0.553 -1.004
C -2.047 -0.460 -0.909
C -1.319 1.135 0.914
C -1.497 -0.174 0.470
H -1.585 1.955 0.259
O 0.410 0.596 -1.887
H -0.649 2.419 2.497
H -2.306 0.488 -1.384
C 1.780 0.913 -2.051
C -0.786 1.397 2.173
H -0.005 0.547 3.984